Calculated isomers of C9H10O (gas phase, 298.15 K, ±0.009 eV)

| isomer | enthalpy above the lowest of these (eV) |
| --- | --- |
| C=C/C=C\C(=O)CC#CC | 0.080 |
| C=C/C=C/C(=O)CC#CC | 0.000 |